## Computed reaction energies (isolated molecules, 298.15 K, ±0.5 kcal/mol)

reaction	reaction enthalpy (kcal/mol)	ΔG (kcal/mol)
COC1(C=O)CC1 + [H][H] (hydrogen) ⇌ COC1(CO)CC1	-16.5	-7.8